Bond dissociation enthalpies of C=CC([SiH3])C=O (calculated, gas phase, 298.15 K, from a machine-learned potential, ±1.8 kJ/mol)

bond: radicals formed | bond dissociation enthalpy (kJ/mol)
C-C: [CH]=C + O=C[CH][SiH3] | 386.5
C-Si: C=C[CH]C=O + [SiH3] | 278.1
C-C: C=C[CH][SiH3] + [CH]=O | 284.8
C-H: [CH]=CC([SiH3])C=O + [H] | 464.8
C-H: C=[C]C([SiH3])C=O + [H] | 455.4
C-H: C=C[C]([SiH3])C=O + [H] | 339.5
Si-H: C=CC([SiH2])C=O + [H] | 384.7
C-H: C=CC([SiH3])[C]=O + [H] | 372.5